## Heats of reaction, computed (gas phase, 298.15 K, from a machine-learned potential, ±0.03 eV)

reaction: ΔH (eV); ΔG (eV); log10 K
CS(=O)(=O)C1OC1C#N + water, O = CS(=O)(=O)C(O)C(O)C#N: -1.165; -0.669; 11.3
NCc1ncccc1CO + nitric acid, O[N+](=O)[O-] = NCc1nc([N+](=O)[O-])ccc1CO + water, O: -1.261; -1.205; 20.4